Computed electron affinities of radicals (gas phase, 298.15 K, ±0.4 kcal/mol):

| radical | anion | electron affinity (kcal/mol) |
| --- | --- | --- |
| O=C[CH]SCCCl | O=C[CH-]SCCCl | 52.2 |
| O=C[CH]SCCl | O=C[CH-]SCCl | 53.3 |
| O=C[CH]SCO | O=C[CH-]SCO | 52.7 |
| O=C[CH]SCS | O=C[CH-]SCS | 52.1 |
| O=CCSC[S] | O=CCSC[S-] | 63.4 |
| O=[N+]([O-])CSC[S] | O=[N+]([O-])CSC[S-] | 67.7 |
| [O]CCCSCC(F)F | [O-]CCCSCC(F)F | 56.5 |
| [O]CCSCCO | [O-]CCSCCO | 67.3 |
| [O]CCSCCl | [O-]CCSCCl | 57.4 |